Deprotonation enthalpy by substituent, computed (gas phase, 298.15 K, from a machine-learned potential, ±2 kJ/mol)

| substituent | molecule | product | deprotonation enthalpy (kJ/mol) |
| --- | --- | --- | --- |
| formyl | O=CCOC(=O)C(O)C(=O)O | O=C[CH-]OC(=O)C(O)C(=O)O | 1401.9 |
| nitro | O=C(O)C(O)C(=O)OC[N+](=O)[O-] | O=C(O)C(O)C(=O)O[CH-][N+](=O)[O-] | 1436.8 |
| cyano | N#CCOC(=O)C(O)C(=O)O | N#C[CH-]OC(=O)C(O)C(=O)O | 1466.8 |
| carboxy | O=C(O)COC(=O)C(O)C(=O)O | O=C(O)[CH-]OC(=O)C(O)C(=O)O | 1482.6 |
| methylsulfonyl | CS(=O)(=O)COC(=O)C(O)C(=O)O | CS(=O)(=O)[CH-]OC(=O)C(O)C(=O)O | 1486.4 |
| methoxycarbonyl | COC(=O)COC(=O)C(O)C(=O)O | COC(=O)[CH-]OC(=O)C(O)C(=O)O | 1496.7 |
| carbamoyl | NC(=O)COC(=O)C(O)C(=O)O | NC(=O)[CH-]OC(=O)C(O)C(=O)O | 1512.5 |